## Electron affinities of radicals, computed (gas phase, 298.15 K, from a machine-learned potential, ±2 kJ/mol)

radical	anion	electron affinity (kJ/mol)
CCC1CC[C](C(C)=O)C(N(C)C)C1	CCC1CC[C-](C(C)=O)C(N(C)C)C1	163
[CH2]C(=O)C1CCC(CC)CC1N(C)C	[CH2-]C(=O)C1CCC(CC)CC1N(C)C	194